Enthalpies of homolysis of O=C(NCCc1ccccc1)OCC(F)(F)F, computed (isolated molecules, 298.15 K, machine-learned potential, ±0.6 kcal/mol):

| bond | radicals formed | enthalpy of homolysis (kcal/mol) |
| --- | --- | --- |
| C-F | O=C(NCCc1ccccc1)OC[C](F)F + [F] (fluorine atom) | 127.1 |
| C-H | O=C(NCCc1cc[c]cc1)OCC(F)(F)F + [H] (hydrogen atom) | 113.0 |
| C-H | O=C(NCCc1c[c]ccc1)OCC(F)(F)F + [H] (hydrogen atom) | 112.6 |
| C-H | O=C(NCCc1[c]cccc1)OCC(F)(F)F + [H] (hydrogen atom) | 112.4 |
| N-H | O=C([N]CCc1ccccc1)OCC(F)(F)F + [H] (hydrogen atom) | 110.8 |
| C-N | O=[C]OCC(F)(F)F + [NH]CCc1ccccc1 | 105.8 |
| C-C | [CH2]CNC(=O)OCC(F)(F)F + [c]1ccccc1 (phenyl radical) | 105.4 |
| C-O | O=[C]NCCc1ccccc1 + [O]CC(F)(F)F | 100.6 |
| C-N | [NH]C(=O)OCC(F)(F)F + [CH2]Cc1ccccc1 | 100.3 |
| C-H | O=C(NCCc1ccccc1)O[CH]C(F)(F)F + [H] (hydrogen atom) | 99.7 |
| C-C | [CH2]OC(=O)NCCc1ccccc1 + F[C](F)F | 97.2 |
| C-H | O=C(N[CH]Cc1ccccc1)OCC(F)(F)F + [H] (hydrogen atom) | 95.1 |
| C-H | O=C(NC[CH]c1ccccc1)OCC(F)(F)F + [H] (hydrogen atom) | 91.3 |
| C-O | [O]C(=O)NCCc1ccccc1 + [CH2]C(F)(F)F | 88.9 |
| C-C | [CH2]NC(=O)OCC(F)(F)F + [CH2]c1ccccc1 (benzyl radical) | 74.1 |